# Effects of one substituent, calculated (isolated molecules, 298.15 K, ±0.02 eV)

## Addition of hydrogen cyanide to the carbonyl group with C#N

substituent: molecule; product; reaction enthalpy (eV)
methoxycarbonyl: COC(=O)CC(=O)CP(C)C; COC(=O)CC(O)(C#N)CP(C)C; -0.493
4-chlorophenyl: CP(C)CC(=O)Cc1ccc(Cl)cc1; CP(C)CC(O)(C#N)Cc1ccc(Cl)cc1; -0.485
H: CC(=O)CP(C)C; CP(C)CC(C)(O)C#N; -0.461
2-furyl: CP(C)CC(=O)Cc1ccco1; CP(C)CC(O)(C#N)Cc1ccco1; -0.433
hydroxymethyl: CP(C)CC(=O)CCO; CP(C)CC(O)(C#N)CCO; -0.425
methylthio: CSCC(=O)CP(C)C; CSCC(O)(C#N)CP(C)C; -0.425

## Bond dissociation enthalpy

substituent: molecule; product; bond dissociation enthalpy (eV)
tert-butyl: C#Cc1ccc(C(C)(C)C)nn1; C#Cc1[c]cc(C(C)(C)C)nn1 + [H]; 4.838
dimethylamino: C#Cc1ccc(N(C)C)nn1; C#Cc1[c]cc(N(C)C)nn1 + [H]; 4.842
isopropyl: C#Cc1ccc(C(C)C)nn1; C#Cc1[c]cc(C(C)C)nn1 + [H]; 4.844
ethyl: C#Cc1ccc(CC)nn1; C#Cc1[c]cc(CC)nn1 + [H]; 4.848
aminomethyl: C#Cc1ccc(CN)nn1; C#Cc1[c]cc(CN)nn1 + [H]; 4.850
methyl: C#Cc1ccc(C)nn1; C#Cc1[c]cc(C)nn1 + [H]; 4.851
cyclopropyl: C#Cc1ccc(C2CC2)nn1; C#Cc1[c]cc(C2CC2)nn1 + [H]; 4.852
vinyl: C#Cc1ccc(C=C)nn1; C#Cc1[c]cc(C=C)nn1 + [H]; 4.854
phenyl: C#Cc1ccc(-c2ccccc2)nn1; C#Cc1[c]cc(-c2ccccc2)nn1 + [H]; 4.855
benzyl: C#Cc1ccc(Cc2ccccc2)nn1; C#Cc1[c]cc(Cc2ccccc2)nn1 + [H]; 4.857
H: C#Cc1cccnn1; C#Cc1[c]ccnn1 + [H]; 4.857
amino: C#Cc1ccc(N)nn1; C#Cc1[c]cc(N)nn1 + [H]; 4.862
ethynyl: C#Cc1ccc(C#C)nn1; C#Cc1[c]cc(C#C)nn1 + [H]; 4.867
methylthio: C#Cc1ccc(SC)nn1; C#Cc1[c]cc(SC)nn1 + [H]; 4.870
bromo: C#Cc1ccc(Br)nn1; C#Cc1[c]cc(Br)nn1 + [H]; 4.874
acetyl: C#Cc1ccc(C(C)=O)nn1; C#Cc1[c]cc(C(C)=O)nn1 + [H]; 4.874
mercapto: C#Cc1ccc(S)nn1; C#Cc1[c]cc(S)nn1 + [H]; 4.874
methoxy: C#Cc1ccc(OC)nn1; C#Cc1[c]cc(OC)nn1 + [H]; 4.875
methoxycarbonyl: C#Cc1ccc(C(=O)OC)nn1; C#Cc1[c]cc(C(=O)OC)nn1 + [H]; 4.877
chloro: C#Cc1ccc(Cl)nn1; C#Cc1[c]cc(Cl)nn1 + [H]; 4.880
formyl: C#Cc1ccc(C=O)nn1; C#Cc1[c]cc(C=O)nn1 + [H]; 4.885
acetoxy: C#Cc1ccc(OC(C)=O)nn1; C#Cc1[c]cc(OC(C)=O)nn1 + [H]; 4.885
acetamido: C#Cc1ccc(NC(C)=O)nn1; C#Cc1[c]cc(NC(C)=O)nn1 + [H]; 4.886
hydroxymethyl: C#Cc1ccc(CO)nn1; C#Cc1[c]cc(CO)nn1 + [H]; 4.889
hydroxy: C#Cc1ccc(O)nn1; C#Cc1[c]cc(O)nn1 + [H]; 4.889
methylsulfonyl: C#Cc1ccc(S(C)(=O)=O)nn1; C#Cc1[c]cc(S(C)(=O)=O)nn1 + [H]; 4.889
carbamoyl: C#Cc1ccc(C(N)=O)nn1; C#Cc1[c]cc(C(N)=O)nn1 + [H]; 4.891
fluoro: C#Cc1ccc(F)nn1; C#Cc1[c]cc(F)nn1 + [H]; 4.894
cyano: C#Cc1ccc(C#N)nn1; C#Cc1[c]cc(C#N)nn1 + [H]; 4.899
trifluoromethyl: C#Cc1ccc(C(F)(F)F)nn1; C#Cc1[c]cc(C(F)(F)F)nn1 + [H]; 4.899
carboxy: C#Cc1ccc(C(=O)O)nn1; C#Cc1[c]cc(C(=O)O)nn1 + [H]; 4.916
nitro: C#Cc1ccc([N+](=O)[O-])nn1; C#Cc1[c]cc([N+](=O)[O-])nn1 + [H]; 4.918

silyl: C=C(C)CC=C=C[SiH3]; C=C(C)CC=C=[C][SiH3] + [H]; 3.610
vinyl: C=CC=C=CCC(=C)C; C=C[C]=C=CCC(=C)C + [H]; 3.732
4-pyridyl: C=C(C)CC=C=Cc1ccncc1; C=C(C)CC=C=[C]c1ccncc1 + [H]; 3.779
isopropenyl: C=C(C)C=C=CCC(=C)C; C=C(C)[C]=C=CCC(=C)C + [H]; 3.783
H: C=C=CCC(=C)C; [CH]=C=CCC(=C)C + [H]; 3.902
acetyl: C=C(C)CC=C=CC(C)=O; C=C(C)CC=C=[C]C(C)=O + [H]; 3.981
methylsulfinyl: C=C(C)CC=C=CS(C)=O; C=C(C)CC=C=[C]S(C)=O + [H]; 4.038